Conformers, calculated (gas phase, atoms numbered as in the SMILES, hydrogens last, ±0.1 kcal/mol):

C#CCC(=O)CCC(=O)c1ccc([N+](=O)[O-])cc1:

| conformer | shape | energy above the lowest (kcal/mol) |
| --- | --- | --- |
| 1 | C2-C3-C4-O5 138°; C3-C4-C6-C7 -154°; C4-C6-C7-C8 65°; C6-C7-C8-O9 3°; C7-C8-C10-C11 0° | 0.00 |
| 2 | C2-C3-C4-O5 142°; C3-C4-C6-C7 -173°; C4-C6-C7-C8 65°; C6-C7-C8-O9 38°; C7-C8-C10-C11 -151° | 1.05 |
| 3 | C2-C3-C4-O5 -11°; C3-C4-C6-C7 148°; C4-C6-C7-C8 -66°; C6-C7-C8-O9 -2°; C7-C8-C10-C11 -2° | 1.29 |
| 4 | C2-C3-C4-O5 147°; C3-C4-C6-C7 -173°; C4-C6-C7-C8 -179°; C6-C7-C8-O9 0°; C7-C8-C10-C11 -1° | 1.51 |

C#CCC(=O)CCC=O:

| conformer | shape | energy above the lowest (kcal/mol) |
| --- | --- | --- |
| 1 | C2-C3-C4-O5 -135°; C3-C4-C6-C7 148°; C4-C6-C7-C8 -65°; C6-C7-C8-O9 0° | 0.00 |
| 2 | C2-C3-C4-O5 -10°; C3-C4-C6-C7 144°; C4-C6-C7-C8 -66°; C6-C7-C8-O9 0° | 1.28 |
| 3 | C2-C3-C4-O5 -127°; C3-C4-C6-C7 -177°; C4-C6-C7-C8 -175°; C6-C7-C8-O9 2° | 1.60 |
| 4 | C2-C3-C4-O5 0°; C3-C4-C6-C7 -180°; C4-C6-C7-C8 -179°; C6-C7-C8-O9 1° | 2.47 |

C=C(C)C(=O)CCC(=O)C(=O)O:

| conformer | shape | energy above the lowest (kcal/mol) |
| --- | --- | --- |
| 1 | C1-C2-C4-O5 179°; C2-C4-C6-C7 178°; C4-C6-C7-C8 63°; C6-C7-C8-O9 27°; C7-C8-C10-O11 -3°; hydrogen bond O12-H···O9 2.02 Å | 0.00 |
| 2 | C1-C2-C4-O5 -177°; C2-C4-C6-C7 169°; C4-C6-C7-C8 44°; C6-C7-C8-O9 -142°; C7-C8-C10-O11 6°; hydrogen bond O12-H···O9 2.00 Å | 0.35 |
| 3 | C1-C2-C4-O5 -178°; C2-C4-C6-C7 179°; C4-C6-C7-C8 -179°; C6-C7-C8-O9 107°; C7-C8-C10-O11 0°; hydrogen bond O12-H···O9 2.01 Å | 1.93 |
| 4 | C1-C2-C4-O5 6°; C2-C4-C6-C7 180°; C4-C6-C7-C8 64°; C6-C7-C8-O9 23°; C7-C8-C10-O11 -3°; hydrogen bond O12-H···O9 2.02 Å | 1.96 |
| 5 | C1-C2-C4-O5 -9°; C2-C4-C6-C7 -172°; C4-C6-C7-C8 -44°; C6-C7-C8-O9 143°; C7-C8-C10-O11 -5°; hydrogen bond O12-H···O9 2.00 Å | 2.19 |